Enthalpies of isomers, calculated (isolated molecules, 298.15 K, machine-learned potential, ±0.2 kcal/mol):

C12H17ClNP:

isomer: ΔH relative to the lowest isomer listed (kcal/mol)
C#C[C@]1(P(C)C)CCC[C@](Cl)(C#C)NC1: 0.0
C#C[C@]1(P(C)C)CCC[C@@](Cl)(C#C)NC1: 1.3

C9H9NO3:

COC(=O)/N=C\C=C\c1ccco1: 1.9
COC(=O)/N=C/C=C/c1ccco1: 0.0
COC(=O)/N=C/C=C\c1ccco1: 2.4
COC(=O)/N=C\C=C/c1ccco1: 4.4